Bonds broken and formed, computed (gas phase, 298.15 K, bond dissociation enthalpies in kJ/mol, machine-learned potential, ±2 kJ/mol):

CC(C)C=Cc1cccs1 + ClCl -> Cl + CC(C=Cc1cccs1)CCl; broken H-C in CC(C)C=Cc1cccs1 427, Cl-Cl in ClCl 242; formed H-Cl in Cl 431, C-Cl in CC(C=Cc1cccs1)CCl 357; ΔH 669 - 788 = -119 kJ/mol

C=CCCC(=S)OC[N+](=O)[O-] + N -> N[N+](=O)[O-] + C=CCCC(=S)OC; broken N-C in C=CCCC(=S)OC[N+](=O)[O-] 241, N-H in N 449; formed N-N in N[N+](=O)[O-] 215, C-H in C=CCCC(=S)OC 416; ΔH 690 - 631 = 59 kJ/mol

COC(=O)C(N)O + O -> COC(=O)C(O)O + N; broken C-N in COC(=O)C(N)O 316, O-H in O 496; formed C-O in COC(=O)C(O)O 355, N-H in N 449; ΔH 812 - 804 = 8 kJ/mol

C=Cc1cc(C#N)c(OC)o1 + ClCl -> Cl + C=Cc1oc(OC)c(C#N)c1Cl; broken H-C in C=Cc1cc(C#N)c(OC)o1 507, Cl-Cl in ClCl 242; formed H-Cl in Cl 431, C-Cl in C=Cc1oc(OC)c(C#N)c1Cl 425; ΔH 749 - 856 = -107 kJ/mol

CN(C)c1cc(C(N)=O)c(OCc2ccccc2)cn1 + Cl -> CN(C)c1ncc(OCc2ccccc2)c(C(N)=O)c1Cl + [H][H]; broken C-H in CN(C)c1cc(C(N)=O)c(OCc2ccccc2)cn1 474, Cl-H in Cl 431; formed C-Cl in CN(C)c1ncc(OCc2ccccc2)c(C(N)=O)c1Cl 372, H-H in [H][H] 435; ΔH 905 - 807 = 98 kJ/mol

CC(C)(C)C1CC(S(C)(=O)=O)C(=O)O1 + [H][H] -> C + CC(C)C1CC(S(C)(=O)=O)C(=O)O1; broken C-C in CC(C)(C)C1CC(S(C)(=O)=O)C(=O)O1 368, H-H in [H][H] 435; formed C-H in C 438, C-H in CC(C)C1CC(S(C)(=O)=O)C(=O)O1 410; ΔH 803 - 848 = -45 kJ/mol